A distorted molecule: computed positions (Å) and forces (eV/Å, ±0.009); atoms in the order of the SMILES, hydrogens last

## C=CC[C@](N)(O)CCl

Energy above the relaxed shape: 4.232 eV

C1: at (0.630, -2.249, 1.672); force (-4.034, 3.336, -11.128)
C2: at (1.103, -1.243, 0.741); force (-2.616, -1.785, 0.736)
C3: at (0.382, -0.776, -0.657); force (9.899, 3.526, 2.253)
C4: at (-0.030, 0.625, -0.580); force (-5.900, 2.599, -0.226)
N5: at (-0.701, 0.983, -1.831); force (2.729, -0.515, -3.681)
O6: at (1.018, 1.404, -0.338); force (2.375, 4.504, 2.067)
C7: at (-1.245, 0.904, 0.434); force (0.273, -4.979, 3.658)
Cl8: at (-1.749, 2.550, 0.620); force (-0.039, 0.628, -0.374)
H9: at (1.176, -2.441, 2.415); force (3.818, -1.729, 6.039)
H10: at (-0.200, -2.951, 1.210); force (1.694, 1.433, 1.604)
H11: at (1.907, -0.591, 0.964); force (0.828, 0.257, 0.640)
H12: at (-0.303, -1.395, -0.668); force (-6.810, -5.713, -1.627)
H13: at (1.248, -0.770, -1.492); force (-2.210, -0.624, 1.612)
H14: at (0.169, 0.915, -2.544); force (-2.934, 0.547, 1.505)
H15: at (-1.158, 1.919, -1.966); force (1.051, -1.160, 0.866)
H16: at (0.783, 2.401, -0.054); force (0.296, -3.597, -1.105)
H17: at (-0.780, 0.564, 1.551); force (-1.406, 0.910, -2.875)
H18: at (-2.247, 0.137, 0.287); force (2.985, 2.364, 0.038)